Deprotonation enthalpies, computed (isolated molecules, 298.15 K, from a machine-learned potential, ±0.02 eV)

**c1coc(C2CCN2)c1**

ion formed: atom; deprotonation enthalpy (eV)
c1coc(C2CC[N-]2)c1: N; 16.776

**CN(C)c1ncc[nH]1**

CN(C)c1ncc[n-]1: N; 15.112

**CN(C)CC(=O)NO**

CN(C)CC(=O)[N-]O: N; 14.883
CN(C)CC(=O)N[O-]: O; 15.385
CN(C)[CH-]C(=O)NO: C; 15.802

**CC(C)OC(=O)CC#N**

CC(C)OC(=O)[CH-]C#N: C; 14.766

**CSCCCCOO**

CSCCCCO[O-]: O; 15.817